Deprotonation enthalpies, computed (isolated molecules, 298.15 K, ±0.5 kcal/mol)

C#CN1CCC(C)CC1

ion formed: atom, deprotonation enthalpy (kcal/mol)
[C-]#CN1CCC(C)CC1: C, 381.9

N#Cc1cc(N)[nH]n1

N#Cc1cc(N)[n-]n1: N, 334.5
N#Cc1cc([NH-])[nH]n1: N, 346.1

C=C(C)CS(C)(=O)=O

C=C(C)[CH-]S(C)(=O)=O: C, 356.9
C=C(C)CS([CH2-])(=O)=O: C, 365.3

CN(C)CSCCO

CN(C)CSCC[O-]: O, 367.2